# Geometry and vibrations (computed, gas phase, Å, at the energy minimum)

## COCOC(=O)[C@@H](O)Cl, C4H7ClO4

Harmonic vibrations (cm^-1): 46, 52, 93, 123, 184, 195, 256, 303, 334, 426, 466, 497, 609, 642, 739, 810, 916, 959, 968, 1135, 1148, 1188, 1208, 1228, 1259, 1287, 1337, 1348, 1441, 1476, 1484, 1502, 1515, 1522, 1809, 3023, 3066, 3102, 3158, 3165, 3169, 3722
Zero-point energy: 316.4 kJ/mol
Entropy at 298.15 K (vibrations below 60 cm^-1 counted as 60): 416.4 J/(mol K)
Rotational constants (GHz): 2.207, 0.903, 0.715

16
COCOC(=O)[C@@H](O)Cl C4H7ClO4
H -1.152 -1.293 -2.933
C 0.309 0.070 2.482
H 0.844 0.942 2.867
O 0.388 0.655 -0.315
Cl -2.638 -0.117 -0.586
H 0.142 -0.637 3.287
O -1.597 -0.437 -3.008
H 2.190 -0.354 -0.136
H -0.647 0.384 2.065
H -1.408 1.298 -2.001
C 1.506 0.211 0.487
O 1.094 -0.605 1.508
O 0.456 -1.263 -1.515
C -1.368 0.227 -1.841
C -0.063 -0.224 -1.208
H 1.943 1.143 0.847

## CC(=O)O[C@@H]1CCN(C2CC2)C(=O)C1, C10H15NO3

Harmonic vibrations (cm^-1): 37, 42, 59, 77, 93, 106, 151, 182, 204, 259, 319, 340, 379, 421, 433, 486, 509, 567, 598, 616, 658, 697, 733, 776, 834, 857, 862, 902, 935, 967, 977, 986, 1023, 1043, 1059, 1065, 1072, 1076, 1094, 1127, 1127, 1177, 1186, 1198, 1224, 1252, 1272, 1282, 1286, 1346, 1356, 1383, 1389, 1399, 1404, 1415, 1456, 1466, 1470, 1480, 1488, 1490, 1514, 1530, 1739, 1797, 3011, 3054, 3060, 3066, 3099, 3103, 3121, 3133, 3137, 3141, 3149, 3164, 3182, 3238, 3258
Zero-point energy: 644.0 kJ/mol
Entropy at 298.15 K (vibrations below 60 cm^-1 counted as 60): 493.4 J/(mol K)
Rotational constants (GHz): 1.446, 0.387, 0.366

29
CC(=O)O[C@@H]1CCN(C2CC2)C(=O)C1 C10H15NO3
H -3.970 1.023 -2.032
H 0.219 2.124 -0.477
H -1.343 2.682 -2.102
H 2.372 -1.287 4.303
H 2.339 0.951 0.211
H 0.288 -2.705 -0.606
O 3.235 -0.772 1.944
H 0.026 1.108 0.944
H 0.843 -0.515 3.829
H -2.693 0.967 0.097
C -2.228 2.347 -1.583
O -1.883 -1.596 -1.215
O 1.134 -1.233 1.283
H -2.841 3.130 -1.164
C 1.578 0.463 -0.394
H 0.833 -1.738 -1.969
C 1.557 -1.301 3.589
N -0.854 0.390 -0.822
H -2.448 0.607 -2.944
C 0.226 1.092 -0.132
H 1.850 0.587 -1.445
H 1.029 -2.250 3.629
C -0.864 -0.975 -0.975
C 2.099 -1.070 2.210
C -2.896 1.102 -2.097
H 2.509 -1.480 -0.233
C -2.125 1.055 -0.822
C 0.476 -1.687 -0.938
C 1.533 -1.020 -0.090